Computed isomers of C2H5NO (isolated molecules, 298.15 K, machine-learned potential, ±0.006 eV)

isomer: ΔH relative to the lowest isomer listed (eV)
C/C=N\O: 0.022
C/C=N/O: 0.000